# Computed electron affinities of radicals (gas phase, 298.15 K, ±0.02 eV)

radical                              anion                                 electron affinity (eV)
[CH2]C(=O)Oc1c[nH]cn1                [CH2-]C(=O)Oc1c[nH]cn1                1.964
[CH2]C(=O)Oc1c[nH]c(S)n1             [CH2-]C(=O)Oc1c[nH]c(S)n1             2.123
[CH2]C(=O)Oc1c[nH]c([N+](=O)[O-])n1  [CH2-]C(=O)Oc1c[nH]c([N+](=O)[O-])n1  2.546
[CH2]C(=O)Oc1nc(C(C)(C)C)c[nH]1      [CH2-]C(=O)Oc1nc(C(C)(C)C)c[nH]1      2.554
CC(=O)Oc1c[nH]c([S])n1               CC(=O)Oc1c[nH]c([S-])n1               2.600
[CH2]C(=O)Oc1nc(-c2ccccc2)c[nH]1     [CH2-]C(=O)Oc1nc(-c2ccccc2)c[nH]1     2.692
CC(=O)OC1=C[N]C(S)=N1                CC(=O)Oc1c[n-]c(S)n1                  2.758
[CH2]C(=O)Oc1nc(Br)c[nH]1            [CH2-]C(=O)Oc1nc(Br)c[nH]1            2.782
CC(=O)OC1=C[N]C=N1                   CC(=O)Oc1c[n-]cn1                     2.853
CC(=O)OC1=NC(C(C)(C)C)=C[N]1         CC(=O)Oc1nc(C(C)(C)C)c[n-]1           2.920
CC(=O)OC1=NC(c2ccccc2)=C[N]1         CC(=O)Oc1nc(-c2ccccc2)c[n-]1          3.015
[CH2]C(=O)Oc1nc(C#N)c[nH]1           [CH2-]C(=O)Oc1nc(C#N)c[nH]1           3.026
[CH2]C(=O)Oc1nc(C(=O)O)c[nH]1        [CH2-]C(=O)Oc1nc(C(=O)O)c[nH]1        3.070
CC(=O)OC1=NC(Br)=C[N]1               CC(=O)Oc1nc(Br)c[n-]1                 3.154
CC(=O)Oc1nc(C([O])=O)c[nH]1          CC(=O)Oc1nc(C(=O)[O-])c[nH]1          3.403
CC(=O)OC1=NC(C(=O)O)=C[N]1           CC(=O)Oc1nc(C(=O)O)c[n-]1             3.602
CC(=O)OC1=NC(C#N)=C[N]1              CC(=O)Oc1nc(C#N)c[n-]1                3.802
CC(=O)OC1=C[N]C([N+](=O)[O-])=N1     CC(=O)Oc1c[n-]c([N+](=O)[O-])n1       3.818